**Computed electron affinities of radicals (isolated molecules, 298.15 K, from a machine-learned potential, ±3 kJ/mol)**

{"radical": "CC(=O)ON1CCC(N(C)C)[CH]C1=O", "anion": "CC(=O)ON1CCC(N(C)C)[CH-]C1=O", "electron_affinity_kj_per_mol": 212.4}
{"radical": "[CH2]C(=O)ON1CCC(N(C)C)CC1=O", "anion": "[CH2-]C(=O)ON1CCC(N(C)C)CC1=O", "electron_affinity_kj_per_mol": 214.2}
{"radical": "[CH2]C(=O)c1ccc2cc(S(C)(=O)=O)oc2c1", "anion": "[CH2-]C(=O)c1ccc2cc(S(C)(=O)=O)oc2c1", "electron_affinity_kj_per_mol": 238.0}
{"radical": "[CH2]S(=O)(=O)c1cc2ccc(C(C)=O)cc2o1", "anion": "[CH2-]S(=O)(=O)c1cc2ccc(C(C)=O)cc2o1", "electron_affinity_kj_per_mol": 277.6}